Computed positions (Å) and forces (meV/Å, ±9), distorted molecules. Atoms in the order of the SMILES, hydrogens last

C#C[C@@H]1COC(=O)[C@H]1Cl:

Energy above the relaxed shape: 4068 meV

atom	x (Å)	y (Å)	z (Å)	Fx (meV/Å)	Fy (meV/Å)	Fz (meV/Å)
C1	0.467	1.570	2.074	-3304	14223	13992
C2	0.668	0.865	1.285	2566	-16198	-15575
C3	0.687	-0.441	0.239	-1139	58	9676
C4	1.054	0.074	-1.004	-3223	-3900	-4389
O5	-0.191	0.536	-1.539	-4058	1249	-121
C6	-1.407	0.116	-0.830	2939	-3272	-820
O7	-2.540	0.183	-1.190	1291	1058	277
C8	-0.739	-1.060	0.247	-1482	5391	-1887
Cl9	-0.886	-2.575	-0.466	139	-1633	-740
H10	0.323	2.453	2.685	72	-918	-155
H11	1.195	-1.210	0.884	888	838	-1455
H12	1.565	0.937	-1.027	3042	2117	-90
H13	1.205	-0.812	-1.690	1304	1287	392
H14	-1.475	-0.923	1.032	966	-300	897

Bond to hydrogen, length, relaxed length, force on H away from its neighbour:
C1–H10 1.083 1.063 -845
C3–H11 1.125 1.087 -1006
C4–H12 1.003 1.085 3373
C4–H13 1.131 1.089 -1072
C8–H14 1.085 1.082 -44

O=C(/C=C\[C@@H](O)c1ccco1)CCl:

Energy above the relaxed shape: 601 meV

atom	x (Å)	y (Å)	z (Å)	Fx (meV/Å)	Fy (meV/Å)	Fz (meV/Å)
O1	-2.091	-1.493	0.887	-899	876	-491
C2	-2.587	-0.663	0.115	1372	-929	-90
C3	-1.756	0.060	-0.876	518	-675	1331
C4	-0.414	0.161	-0.750	-290	1558	-2261
C5	0.478	-0.394	0.319	-874	319	-246
O6	0.559	-1.789	0.186	2516	671	-492
C7	1.818	0.218	0.218	2673	-2309	391
C8	3.108	-0.399	0.177	-3531	3597	32
C9	4.001	0.701	0.122	-933	-381	-61
C10	3.256	1.817	0.123	-193	1846	418
O11	1.917	1.558	0.232	424	-451	-426
C12	-4.074	-0.451	0.053	872	133	3489
Cl13	-4.472	1.241	0.029	-265	836	-191
H14	-2.286	0.498	-1.687	-119	455	-551
H15	0.072	0.781	-1.572	-431	-961	1146
H16	0.001	-0.119	1.258	120	-51	433
H17	-0.272	-2.096	0.450	-2060	-820	663
H18	3.267	-1.407	0.195	461	-2230	-10
H19	5.037	0.655	0.091	1519	37	-104
H20	3.483	2.881	0.135	92	-518	-74
H21	-4.458	-0.931	-0.761	-1096	-1147	-2270
H22	-4.491	-0.881	0.983	122	147	-640

Bond to hydrogen, length, relaxed length, force on H away from its neighbour:
C3–H14 1.063 1.082 667
C4–H15 1.139 1.082 -1535
C5–H16 1.089 1.096 308
O6–H17 0.924 0.965 2314
C8–H18 1.021 1.075 2274
C9–H19 1.037 1.075 1518
C10–H20 1.088 1.075 -488
C12–H21 1.020 1.088 2764
C12–H22 1.106 1.084 -641

CS(=O)(=O)[C@H]1CC[C@@H](S)CC1:

Energy above the relaxed shape: 1584 meV

atom	x (Å)	y (Å)	z (Å)	Fx (meV/Å)	Fy (meV/Å)	Fz (meV/Å)
C1	-2.097	-0.214	-2.052	1871	-1385	-1350
S2	-1.751	-1.525	-0.877	-1317	6	2713
O3	-1.300	-2.722	-1.561	-464	966	188
O4	-2.891	-1.564	0.081	1542	-266	-1996
C5	-0.361	-0.876	0.177	-1758	-876	-1838
C6	0.840	-0.685	-0.754	2043	-2410	5912
C7	2.043	-0.325	0.299	32	1686	-3804
C8	1.753	0.966	1.046	-2248	-32	551
S9	1.609	2.417	-0.104	728	-2178	-1415
C10	0.394	0.828	1.851	-949	625	-1767
C11	-0.876	0.317	0.945	6451	3896	-3405
H12	-2.884	-0.550	-2.707	-301	-302	-48
H13	-1.163	-0.109	-2.676	-990	76	637
H14	-2.370	0.688	-1.586	-214	954	784
H15	-0.220	-1.725	0.839	146	-280	75
H16	0.715	0.073	-1.384	-460	3010	-2727
H17	1.123	-1.617	-1.216	-219	-159	-375
H18	2.229	-1.126	0.959	14	-944	816
H19	2.970	-0.163	-0.335	-834	-306	812
H20	2.506	1.112	1.799	537	450	32
H21	1.462	3.311	0.782	-261	1460	1654
H22	0.557	0.056	2.559	146	-577	1125
H23	0.140	1.804	2.337	207	-967	-263
H24	-0.955	1.202	0.151	-389	-1707	1678
H25	-1.687	0.230	1.512	-3310	-738	2012

Bond to hydrogen, length, relaxed length, force on H away from its neighbour:
C1–H12 1.078 1.087 343
C1–H13 1.128 1.086 -1165
C1–H14 1.051 1.086 1222
C5–H15 1.086 1.096 284
C6–H16 0.994 1.092 4084
C6–H17 1.078 1.088 241
C7–H18 1.054 1.094 1230
C7–H19 1.135 1.089 -1179
C8–H20 1.075 1.088 460
S9–H21 1.267 1.338 2217
C10–H22 1.060 1.095 1194
C10–H23 1.120 1.091 -1004
C11–H24 1.192 1.091 -2360
C11–H25 0.993 1.089 3915

C=C(C)[C@@H](CC=O)CCC#N:

Energy above the relaxed shape: 659 meV

atom	x (Å)	y (Å)	z (Å)	Fx (meV/Å)	Fy (meV/Å)	Fz (meV/Å)
C1	-0.963	0.363	-1.971	-1038	-1652	10757
C2	0.005	-0.048	-1.037	-1316	840	-2846
C3	1.391	-0.313	-1.550	169	-68	162
C4	-0.249	-0.250	0.440	-336	115	-257
C5	0.146	-1.662	0.894	35	-23	-64
C6	-0.530	-2.708	0.052	-24	-15	-15
O7	0.057	-3.556	-0.576	-11	19	26
C8	0.478	0.784	1.302	11	48	6
C9	0.107	2.228	0.954	11	0	-1
C10	-1.330	2.461	1.097	19	-1	-8
N11	-2.471	2.603	1.215	-21	3	7
H12	-0.817	0.491	-2.903	1092	854	-6355
H13	-1.980	0.528	-1.465	1343	-90	-1371
H14	1.662	-1.362	-1.419	35	-20	-5
H15	2.137	0.281	-1.019	38	-10	-8
H16	1.460	-0.077	-2.609	8	4	14
H17	-1.324	-0.128	0.606	-12	7	11
H18	-0.169	-1.800	1.932	-8	16	-4
H19	1.224	-1.815	0.840	-3	3	-4
H20	-1.635	-2.651	0.021	26	-3	-3
H21	0.245	0.596	2.352	0	-15	-33
H22	1.558	0.672	1.189	-13	3	-5
H23	0.636	2.925	1.603	-1	-4	-3
H24	0.382	2.456	-0.076	-5	-9	-2

Bond to hydrogen, length, relaxed length, force on H away from its neighbour:
C1–H12 0.952 1.082 6504
C1–H13 1.148 1.082 -1807
C3–H14 1.091 1.091 27
C3–H15 1.091 1.091 17
C3–H16 1.087 1.087 -12
C4–H17 1.095 1.095 14
C5–H18 1.093 1.093 -4
C5–H19 1.090 1.090 -3
C6–H20 1.107 1.107 -26
C8–H21 1.092 1.092 -29
C8–H22 1.092 1.092 -13
C9–H23 1.089 1.089 -5
C9–H24 1.090 1.090 -1

COC[C@@H]1CC[C@@H](CF)C1=O:

Energy above the relaxed shape: 9015 meV

atom	x (Å)	y (Å)	z (Å)	Fx (meV/Å)	Fy (meV/Å)	Fz (meV/Å)
C1	-0.192	3.414	-0.139	-9748	17432	-2671
O2	0.022	2.321	-0.236	4666	-24005	-1685
C3	0.560	1.518	0.870	4782	7229	-2340
C4	0.691	0.166	0.585	1502	-3680	2933
C5	1.591	-0.362	-0.583	-14960	-817	-1013
C6	0.825	-1.754	-0.789	-515	4199	3116
C7	-0.622	-1.575	-0.627	-2006	-1222	4803
C8	-1.550	-2.981	-0.100	951	10124	4234
F9	-0.883	-3.474	0.917	937	-1371	2238
C10	-0.745	-0.442	0.620	10230	-4680	-10132
O11	-1.666	-0.317	1.194	-9329	2539	7106
H12	0.498	4.075	-0.093	5528	4594	992
H13	-0.731	3.798	-1.159	1006	-434	1209
H14	-1.006	3.721	0.437	-1572	710	2353
H15	0.047	1.737	1.683	-3196	577	3749
H16	1.544	2.206	1.142	-1368	-2129	-692
H17	1.123	-0.316	1.600	-736	939	-1896
H18	1.212	0.255	-1.388	871	164	-624
H19	2.470	-0.332	-0.394	10730	86	2078
H20	1.099	-2.488	-0.158	1438	-2243	2542
H21	1.004	-2.059	-1.663	1678	-2474	-6939
H22	-1.186	-1.203	-1.401	-963	1058	-2164
H23	-2.499	-2.490	0.215	470	-966	-382
H24	-1.498	-3.539	-0.836	-397	-5630	-6814

Bond to hydrogen, length, relaxed length, force on H away from its neighbour:
C1–H12 0.957 1.094 7209
C1–H13 1.216 1.086 -1597
C1–H14 1.043 1.093 2734
C3–H15 0.986 1.096 4882
C3–H16 1.231 1.097 -2436
C4–H17 1.204 1.096 -2239
C5–H18 1.083 1.091 253
C5–H19 0.900 1.087 10924
C6–H20 1.006 1.091 3623
C6–H21 0.943 1.087 7551
C7–H22 1.027 1.096 2542
C8–H23 1.114 1.089 -934
C8–H24 0.925 1.088 8795

C#CCCOC(=O)/C=C\CF:

Energy above the relaxed shape: 1230 meV

atom	x (Å)	y (Å)	z (Å)	Fx (meV/Å)	Fy (meV/Å)	Fz (meV/Å)
C1	-2.228	-2.911	3.461	954	854	-2024
C2	-1.960	-2.452	2.332	-649	-1523	2556
C3	-1.752	-1.929	0.951	-2632	1169	2213
C4	-0.732	-0.858	0.974	2623	-2203	987
O5	-0.585	-0.369	-0.329	-1576	-1481	426
C6	0.380	0.460	-0.468	1386	4002	-2316
O7	1.069	0.973	0.389	-69	-940	281
C8	0.378	0.956	-1.898	5696	3188	2926
C9	1.328	1.867	-2.356	-2081	-1971	1543
C10	2.366	2.545	-1.554	-1872	-1100	3859
F11	3.086	3.351	-2.265	1963	2626	-2694
H12	-2.309	-3.327	4.481	-7	586	-1365
H13	-1.580	-2.679	0.257	683	-1502	-1149
H14	-2.738	-1.494	0.684	451	-90	-104
H15	-0.951	-0.116	1.710	-137	738	164
H16	0.270	-1.358	1.272	-1434	1012	-276
H17	-0.233	0.513	-2.513	-3299	-2116	-3307
H18	1.322	2.153	-3.375	-148	162	-940
H19	1.918	3.131	-0.686	210	-722	-1006
H20	3.056	1.866	-1.074	-64	-688	225

Bond to hydrogen, length, relaxed length, force on H away from its neighbour:
C1–H12 1.105 1.061 -1481
C3–H13 1.036 1.089 1970
C3–H14 1.110 1.089 -411
C4–H15 1.068 1.088 654
C4–H16 1.159 1.087 -1748
C8–H17 0.974 1.079 5122
C9–H18 1.058 1.082 950
C10–H19 1.139 1.087 -1221
C10–H20 1.081 1.088 491